Isomers (computed, isolated molecules, 298.15 K)

**C4H4F3NO3 (±2 kJ/mol)**

| isomer | relative enthalpy (kJ/mol) |
| --- | --- |
| O=[N+]([O-])C/C=C\OC(F)(F)F | 332 |
| N#C[C@@](O)(CO)OC(F)(F)F | 80 |
| NC(=O)[C@@H]1O[C@H]1OC(F)(F)F | 69 |
| N=C(COC(F)(F)F)C(=O)O | 0 |

**C12H24 (±0.9 kJ/mol)**

| isomer | relative enthalpy (kJ/mol) |
| --- | --- |
| CC(C)[C@@H]1CCC[C@@H]1C(C)(C)C | 23 |
| CC(C)[C@@H]1CCC[C@H]1C(C)(C)C | 0 |

**C15H18N6O2 (±1.4 kJ/mol)**

| isomer | relative enthalpy (kJ/mol) |
| --- | --- |
| CN[C@@H](c1nnncc1C(N)=O)[C@@H](Cc1ccccc1)C(N)=O | 6 |
| CN[C@@H](c1nnncc1C(N)=O)[C@H](Cc1ccccc1)C(N)=O | 0 |

**C10H16NP (±2 kJ/mol)**

| isomer | relative enthalpy (kJ/mol) |
| --- | --- |
| CN(C)c1ccc(P(C)C)cc1 | 4 |
| CNCc1ccccc1P(C)C | 0 |